Calculated positions (bohr) and forces (hartree/bohr, ±0.00018), one bond to hydrogen stretched or pressed. Atoms in the order of the SMILES, hydrogens last

molecule                      bond     relaxed length (bohr)  length (bohr)  force on H, away from its neighbour (hartree/bohr)  energy above the relaxed shape (hartree)
N[C@](O)([SiH3])Cc1ccccc1     C11–H24  2.046                  2.251          -0.0537                                             0.0061
Cc1ccc([C@H]2CC[C@H]2C#N)cc1  C1–H16   2.056                  1.810          0.1249                                              0.0136

## N[C@](O)([SiH3])Cc1ccccc1

24
positions, forces
N -2.537 3.739 -3.950 0.0002 -0.0001 -0.0001
C -1.562 2.501 -1.740 0.0001 -0.0003 0.0002
O -3.518 2.437 0.164 -0.0001 0.0002 -0.0002
Si 1.162 4.507 -0.505 0.0002 -0.0001 0.0000
C -0.824 -0.201 -2.494 0.0000 0.0002 -0.0002
C 0.175 -1.746 -0.331 -0.0022 0.0003 -0.0008
C 2.763 -1.842 0.172 -0.0004 -0.0002 0.0003
C 3.686 -3.178 2.235 0.0004 -0.0001 0.0003
C 2.030 -4.447 3.833 0.0000 0.0003 -0.0004
C -0.551 -4.384 3.344 -0.0015 -0.0005 0.0002
C -1.467 -3.049 1.273 -0.0488 0.0005 -0.0098
H -4.018 2.748 -4.655 -0.0001 -0.0001 -0.0001
H -3.180 5.484 -3.508 -0.0001 0.0002 0.0001
H -2.912 1.456 1.574 0.0000 -0.0001 0.0000
H 0.319 7.164 -0.588 -0.0001 0.0001 0.0000
H 1.748 3.800 2.129 0.0000 0.0001 0.0000
H 3.447 4.195 -2.077 0.0000 0.0000 0.0000
H -2.521 -1.093 -3.270 0.0001 0.0000 0.0001
H 0.577 -0.086 -3.999 -0.0001 0.0000 0.0000
H 4.062 -0.867 -1.072 0.0000 0.0001 0.0000
H 5.696 -3.233 2.592 0.0000 0.0000 0.0000
H 2.747 -5.489 5.437 -0.0002 0.0001 -0.0001
H -1.848 -5.384 4.563 -0.0001 -0.0001 0.0001
H -3.675 -3.028 0.838 0.0527 -0.0004 0.0104

## Cc1ccc([C@H]2CC[C@H]2C#N)cc1

26
positions, forces
C -6.898 1.125 3.822 0.0479 -0.1084 0.0051
C -4.411 1.047 2.455 0.0009 -0.0019 -0.0001
C -2.563 -0.713 3.106 0.0004 -0.0003 -0.0002
C -0.289 -0.847 1.804 0.0002 0.0006 -0.0008
C 0.212 0.795 -0.201 -0.0003 -0.0007 0.0011
C 2.612 0.664 -1.684 0.0004 -0.0001 -0.0004
C 5.171 -0.016 -0.454 0.0000 0.0005 0.0000
C 5.934 -1.336 -2.938 -0.0007 0.0001 0.0002
C 3.084 -1.542 -3.613 0.0004 -0.0002 0.0004
C 2.015 -3.943 -2.792 0.0002 0.0011 -0.0005
N 1.213 -5.854 -2.098 -0.0003 -0.0009 0.0003
C -1.628 2.569 -0.840 0.0003 0.0003 -0.0002
C -3.903 2.695 0.463 -0.0008 -0.0004 0.0011
H -8.236 -0.193 2.973 0.0008 -0.0020 0.0001
H -6.674 0.599 5.798 0.0007 -0.0019 -0.0001
H -7.631 2.778 3.752 -0.0502 0.1143 -0.0052
H -2.909 -2.007 4.653 -0.0001 0.0001 -0.0001
H 1.088 -2.255 2.349 0.0000 0.0000 0.0000
H 2.840 2.409 -2.760 0.0000 0.0000 0.0000
H 6.331 1.539 0.221 -0.0002 -0.0002 -0.0001
H 4.929 -1.389 1.058 0.0000 -0.0001 0.0001
H 6.989 -3.091 -2.824 0.0003 -0.0003 0.0000
H 6.867 -0.044 -4.234 0.0002 0.0003 -0.0002
H 2.532 -1.187 -5.560 -0.0001 -0.0001 -0.0001
H -1.272 3.876 -2.375 0.0000 0.0000 0.0000
H -5.299 4.093 -0.067 -0.0001 0.0002 -0.0003